Calculated positions (Å) and forces (eV/Å, ±0.009), distorted molecules. Atoms in the order of the SMILES, hydrogens last

# CC#Cc1cccc(/C=C/C2CCC2)c1

Energy above the relaxed shape: 0.42 eV

atom x y z Fx Fy Fz
C1 -2.05 4.80 -2.87 -0.66 -1.70 0.57
C2 -1.18 3.63 -2.64 2.11 -2.30 0.33
C3 -0.41 2.67 -2.47 -1.50 2.14 -0.23
C4 0.52 1.56 -2.25 -2.23 1.47 -0.18
C5 1.53 1.37 -3.14 1.32 0.01 -1.21
C6 2.38 0.28 -2.98 -0.25 0.20 -0.05
C7 2.17 -0.58 -1.93 0.10 0.00 0.10
C8 1.13 -0.39 -1.02 -0.38 0.13 0.24
C9 0.98 -1.29 0.10 -0.51 -0.85 1.56
C10 0.14 -1.15 1.17 0.04 -0.18 -1.03
C11 0.00 -2.19 2.27 -0.61 1.84 -0.39
C12 -1.42 -2.70 2.65 1.57 -1.44 0.12
C13 -0.96 -2.67 4.12 -1.16 0.57 0.63
C14 0.09 -1.61 3.71 1.19 -1.29 0.06
C15 0.26 0.68 -1.22 1.57 -0.26 -0.58
H16 -2.68 4.93 -1.99 -0.04 0.07 -0.26
H17 -2.66 4.62 -3.75 -0.06 0.16 0.06
H18 -1.47 5.67 -3.01 0.77 1.16 -0.26
H19 1.67 2.06 -3.97 -0.03 -0.20 0.25
H20 3.19 0.10 -3.67 0.23 -0.02 -0.19
H21 2.83 -1.40 -1.77 0.33 -0.46 0.04
H22 1.63 -2.19 0.09 -0.37 0.54 -0.02
H23 -0.55 -0.28 1.23 0.65 -0.74 0.02
H24 0.69 -3.00 2.10 0.20 -0.31 0.09
H25 -1.72 -3.66 2.21 -0.05 0.12 0.11
H26 -2.16 -1.98 2.46 -1.01 1.11 -0.34
H27 -1.72 -2.35 4.88 0.52 -0.31 -0.46
H28 -0.54 -3.62 4.43 0.20 0.03 0.02
H29 1.09 -1.66 4.17 -0.36 0.06 0.02
H30 -0.27 -0.60 3.78 -0.32 0.37 -0.09
H31 -0.53 0.92 -0.59 -1.27 0.06 1.08

# CC(=O)/C=N/C(=O)CCc1ccccc1

Energy above the relaxed shape: 6.22 eV

atom x y z Fx Fy Fz
C1 3.86 0.42 0.00 3.19 2.32 -2.24
C2 2.74 0.46 0.97 -0.41 1.68 -12.52
O3 2.70 0.23 2.05 0.28 -2.23 11.38
C4 1.46 0.80 0.25 -3.80 0.94 -0.19
N5 1.33 0.97 -1.05 3.66 -0.43 4.44
C6 0.17 1.28 -1.54 -5.03 7.16 -0.60
O7 -0.41 2.46 -1.61 3.11 -3.78 0.98
C8 -0.59 0.25 -2.10 1.41 -4.80 -9.55
C9 -1.88 -0.18 -1.64 -5.22 -0.12 -1.26
C10 -1.67 -0.45 -0.22 -1.84 -2.51 -0.11
C11 -2.18 0.37 0.69 -0.96 5.52 3.51
C12 -1.96 0.24 2.13 3.07 -8.93 -7.72
C13 -1.32 -1.05 2.50 -1.52 2.97 -5.76
C14 -0.92 -2.02 1.53 -3.48 6.55 -0.65
C15 -1.25 -1.68 0.22 1.47 0.55 2.36
H16 4.84 0.27 0.51 -0.67 0.21 -0.18
H17 3.95 1.54 -0.61 -0.35 -3.09 1.85
H18 3.88 -0.31 -0.87 -0.82 0.71 1.27
H19 0.50 0.89 1.02 2.32 -0.15 -2.07
H20 0.02 -0.71 -2.41 -0.57 1.59 1.58
H21 -0.73 0.52 -3.32 0.29 0.07 2.96
H22 -2.41 -1.11 -2.31 1.97 2.35 1.94
H23 -2.69 0.68 -1.76 1.73 -1.57 0.34
H24 -2.63 1.37 0.27 0.66 -1.93 1.11
H25 -2.19 0.93 2.73 -1.94 5.21 4.99
H26 -1.22 -1.13 3.46 0.98 -1.14 5.58
H27 -0.67 -2.94 1.76 1.63 -4.41 1.29
H28 -0.99 -2.32 -0.50 0.86 -2.73 -2.72